# Calculated bond dissociation enthalpies of CS(=O)CCCC1CC1 (gas phase, 298.15 K, from a machine-learned potential, ±2 kJ/mol)

bond: radicals formed; bond dissociation enthalpy (kJ/mol)
C-H: CS(=O)CCCC1[CH]C1 + hydrogen atom ([H]); 455.6
C-H: CS(=O)CCC[C]1CC1 + hydrogen atom ([H]); 444.3
C-H: [CH2]S(=O)CCCC1CC1 + hydrogen atom ([H]); 423.5
C-C: [CH2]CCS(C)=O + [CH]1CC1; 412.4
C-H: CS(=O)[CH]CCC1CC1 + hydrogen atom ([H]); 410.1
C-H: CS(=O)C[CH]CC1CC1 + hydrogen atom ([H]); 409.1
C-H: CS(=O)CC[CH]C1CC1 + hydrogen atom ([H]); 407.2
C-C: [CH2]S(C)=O + [CH2]CC1CC1; 376.0
C-C: [CH2]CS(C)=O + [CH2]C1CC1; 356.7
C-S: C[S]=O + [CH2]CCC1CC1; 228.4
C-S: methyl radical ([CH3]) + O=[S]CCCC1CC1; 227.3